# Calculated conformers (gas phase, atoms numbered as in the SMILES, hydrogens last, from a machine-learned potential, ±0.4 kJ/mol)

## CP(C)CN(C=O)CCCl

conformer: shape, ΔE (kJ/mol)
- 1: C1-P2-C4-N5 -70°; P2-C4-N5-C6 100°; C4-N5-C6-O7 -2°; C4-N5-C8-C9 76°; N5-C8-C9-Cl10 61°, 0.00
- 2: C1-P2-C4-N5 79°; P2-C4-N5-C6 -105°; C4-N5-C6-O7 1°; C4-N5-C8-C9 74°; N5-C8-C9-Cl10 64°, 1.47
- 3: C1-P2-C4-N5 -75°; P2-C4-N5-C6 111°; C4-N5-C6-O7 -179°; C4-N5-C8-C9 104°; N5-C8-C9-Cl10 -180°, 3.38
- 4: C1-P2-C4-N5 179°; P2-C4-N5-C6 -102°; C4-N5-C6-O7 -1°; C4-N5-C8-C9 82°; N5-C8-C9-Cl10 -176°, 3.49

## CP(C)CN(C=O)CCF

- 1: C1-P2-C4-N5 76°; P2-C4-N5-C6 -108°; C4-N5-C6-O7 -179°; C4-N5-C8-C9 94°; N5-C8-C9-F10 -63°, 0.00
- 2: C1-P2-C4-N5 77°; P2-C4-N5-C6 -104°; C4-N5-C6-O7 1°; C4-N5-C8-C9 79°; N5-C8-C9-F10 66°, 2.77
- 3: C1-P2-C4-N5 -47°; P2-C4-N5-C6 -94°; C4-N5-C6-O7 -177°; C4-N5-C8-C9 94°; N5-C8-C9-F10 -65°, 3.34
- 4: C1-P2-C4-N5 54°; P2-C4-N5-C6 -96°; C4-N5-C6-O7 6°; C4-N5-C8-C9 76°; N5-C8-C9-F10 65°, 6.21
- 5: C1-P2-C4-N5 -71°; P2-C4-N5-C6 -82°; C4-N5-C6-O7 -178°; C4-N5-C8-C9 93°; N5-C8-C9-F10 -65°, 7.28

## CP(C)CN(C=O)CCc1ccccc1

- 1: C1-P2-C4-N5 76°; P2-C4-N5-C6 -111°; C4-N5-C6-O7 -178°; C4-N5-C8-C9 100°; N5-C8-C9-C10 -56°, 0.00
- 2: C1-P2-C4-N5 -48°; P2-C4-N5-C6 -95°; C4-N5-C6-O7 -178°; C4-N5-C8-C9 99°; N5-C8-C9-C10 -59°, 3.07
- 3: C1-P2-C4-N5 -78°; P2-C4-N5-C6 103°; C4-N5-C6-O7 0°; C4-N5-C8-C9 -78°; N5-C8-C9-C10 179°, 4.85
- 4: C1-P2-C4-N5 -50°; P2-C4-N5-C6 95°; C4-N5-C6-O7 -2°; C4-N5-C8-C9 -93°; N5-C8-C9-C10 58°, 5.08
- 5: C1-P2-C4-N5 -74°; P2-C4-N5-C6 116°; C4-N5-C6-O7 180°; C4-N5-C8-C9 -57°; N5-C8-C9-C10 -48°, 5.51

## CP(C)CN(C=O)COc1ccccc1

- 1: C1-P2-C4-N5 179°; P2-C4-N5-C6 -103°; C4-N5-C6-O7 178°; C4-N5-C8-O9 59°; N5-C8-O9-C10 70°, 0.00
- 2: C1-P2-C4-N5 -76°; P2-C4-N5-C6 108°; C4-N5-C6-O7 -4°; C4-N5-C8-O9 -74°; N5-C8-O9-C10 176°, 2.16
- 3: C1-P2-C4-N5 63°; P2-C4-N5-C6 -106°; C4-N5-C6-O7 -178°; C4-N5-C8-O9 -62°; N5-C8-O9-C10 -68°, 2.48
- 4: C1-P2-C4-N5 -51°; P2-C4-N5-C6 99°; C4-N5-C6-O7 -8°; C4-N5-C8-O9 -73°; N5-C8-O9-C10 175°, 4.68

## CP(C)CN(C=O)CS

- 1: C1-P2-C4-N5 77°; P2-C4-N5-C6 -122°; C4-N5-C6-O7 -169°; C4-N5-C8-S9 81°; N5-C8-S9-H21 70°, 0.00
- 2: C1-P2-C4-N5 -172°; P2-C4-N5-C6 112°; C4-N5-C6-O7 -173°; C4-N5-C8-S9 97°; N5-C8-S9-H21 74°, 1.91
- 3: C1-P2-C4-N5 -46°; P2-C4-N5-C6 -101°; C4-N5-C6-O7 -169°; C4-N5-C8-S9 83°; N5-C8-S9-H21 70°, 3.68
- 4: C1-P2-C4-N5 -170°; P2-C4-N5-C6 103°; C4-N5-C6-O7 1°; C4-N5-C8-S9 90°; N5-C8-S9-H21 -68°, 4.04
- 5: C1-P2-C4-N5 -53°; P2-C4-N5-C6 97°; C4-N5-C6-O7 -6°; C4-N5-C8-S9 -67°; N5-C8-S9-H21 -67°, 4.78

## CP(C)CN(C=O)Cc1ccc([N+](=O)[O-])cc1

- 1: C1-P2-C4-N5 76°; P2-C4-N5-C6 -116°; C4-N5-C6-O7 -175°; C4-N5-C8-C9 72°; N5-C8-C9-C10 65°, 0.00
- 2: C1-P2-C4-N5 79°; P2-C4-N5-C6 -104°; C4-N5-C6-O7 0°; C4-N5-C8-C9 69°; N5-C8-C9-C10 -147°, 0.38
- 3: C1-P2-C4-N5 -167°; P2-C4-N5-C6 122°; C4-N5-C6-O7 179°; C4-N5-C8-C9 93°; N5-C8-C9-C10 -116°, 1.90
- 4: C1-P2-C4-N5 68°; P2-C4-N5-C6 -109°; C4-N5-C6-O7 177°; C4-N5-C8-C9 -86°; N5-C8-C9-C10 -58°, 2.39